**Bond lengths and angles (calculated, isolated molecules, atoms numbered as in the SMILES, hydrogens last)**

CC(=O)/C=C/c1ccccc1:

bond	length (Å)
C1-C2	1.509
C2=O3	1.218
C2-C4	1.476
C4=C5	1.342
C5-C6	1.464
C6:C7	1.397
C7:C8	1.390
C8:C9	1.389
C9:C10	1.393
C10:C11	1.386
C11:C6	1.400

angle	value (degrees)
C1-C2-O3	121.0
C1-C2-C4	119.5
O3-C2-C4	119.5
C2-C4-C5	124.0
C4-C5-C6	126.6
C5-C6-C7	118.6
C5-C6-C11	122.9
C7-C6-C11	118.5
C6-C7-C8	121.0
C7-C8-C9	119.9
C8-C9-C10	119.7
C9-C10-C11	120.4
C10-C11-C6	120.5

CC(=O)C/C=C/c1cccc(-c2ccncc2)c1:

bond	length (Å)
C1-C2	1.507
C2=O3	1.210
C2-C4	1.519
C4-C5	1.492
C5=C6	1.336
C6-C7	1.469
C7:C8	1.399
C8:C9	1.387
C9:C10	1.391
C10:C11	1.395
C11-C12	1.477
C12:C13	1.395
C13:C14	1.388
C14:N15	1.336
N15:C16	1.336
C16:C17	1.388
C11:C18	1.396
C18:C7	1.395
C17:C12	1.395

angle	value (degrees)
C1-C2-O3	122.1
C1-C2-C4	116.0
O3-C2-C4	121.9
C2-C4-C5	113.4
C4-C5-C6	123.5
C5-C6-C7	125.7
C6-C7-C8	122.6
C6-C7-C18	118.9
C8-C7-C18	118.5
C7-C8-C9	120.4
C8-C9-C10	120.6
C9-C10-C11	120.1
C10-C11-C12	120.8
C10-C11-C18	118.8

CC(=O)C/C=C/c1cccc(C#N)c1:

bond	length (Å)
C1-C2	1.506
C2=O3	1.210
C2-C4	1.520
C4-C5	1.491
C5=C6	1.336
C6-C7	1.468
C7:C8	1.401
C8:C9	1.387
C9:C10	1.390
C10:C11	1.394
C11-C12	1.435
C12#N13	1.158
C11:C14	1.395
C14:C7	1.394

angle	value (degrees)
C1-C2-O3	122.2
C1-C2-C4	116.0
O3-C2-C4	121.8
C2-C4-C5	113.0
C4-C5-C6	123.4
C5-C6-C7	125.8
C6-C7-C8	122.8
C6-C7-C14	118.8
C8-C7-C14	118.3
C7-C8-C9	120.9
C8-C9-C10	120.6
C9-C10-C11	119.0
C10-C11-C12	120.0
C10-C11-C14	120.5

CC(=O)C/C=C/c1cccc(C(N)=O)c1:

bond	length (Å)
C1-C2	1.506
C2=O3	1.210
C2-C4	1.520
C4-C5	1.491
C5=C6	1.336
C6-C7	1.469
C7:C8	1.396
C8:C9	1.391
C9:C10	1.386
C10:C11	1.396
C11-C12	1.497
C12-N13	1.365
C12=O14	1.216
C11:C15	1.390
C15:C7	1.398

angle	value (degrees)
C1-C2-O3	122.2
C1-C2-C4	115.9
O3-C2-C4	121.9
C2-C4-C5	113.1
C4-C5-C6	123.5
C5-C6-C7	125.8
C6-C7-C8	119.4
C6-C7-C15	122.3
C8-C7-C15	118.3
C7-C8-C9	121.0
C8-C9-C10	120.1
C9-C10-C11	119.6
C10-C11-C12	117.4
C10-C11-C15	120.0

CC(=O)C/C=C\c1cccc(C2CCC2)c1:

bond	length (Å)
C1-C2	1.506
C2=O3	1.212
C2-C4	1.521
C4-C5	1.504
C5=C6	1.342
C6-C7	1.470
C7:C8	1.401
C8:C9	1.386
C9:C10	1.392
C10:C11	1.393
C11-C12	1.497
C12-C13	1.551
C13-C14	1.543
C14-C15	1.543
C11:C16	1.396
C16:C7	1.396
C15-C12	1.551

angle	value (degrees)
C1-C2-O3	121.8
C1-C2-C4	116.8
O3-C2-C4	121.4
C2-C4-C5	112.1
C4-C5-C6	126.8
C5-C6-C7	128.5
C6-C7-C8	118.4
C6-C7-C16	122.9
C8-C7-C16	118.6
C7-C8-C9	120.4
C8-C9-C10	120.1
C9-C10-C11	120.6
C10-C11-C12	121.2
C10-C11-C16	118.6

CC(=O)C/C=C\c1cccc(CO)c1:

bond	length (Å)
C1-C2	1.502
C2=O3	1.215
C2-C4	1.520
C4-C5	1.508
C5=C6	1.341
C6-C7	1.469
C7:C8	1.399
C8:C9	1.389
C9:C10	1.391
C10:C11	1.393
C11-C12	1.504
C12-O13	1.418
C11:C14	1.391
C14:C7	1.396

angle	value (degrees)
C1-C2-O3	121.7
C1-C2-C4	117.9
O3-C2-C4	120.3
C2-C4-C5	117.5
C4-C5-C6	128.2
C5-C6-C7	127.3
C6-C7-C8	119.4
C6-C7-C14	122.2
C8-C7-C14	118.4
C7-C8-C9	120.5
C8-C9-C10	120.1
C9-C10-C11	120.2
C10-C11-C12	121.3
C10-C11-C14	119.1